# Bond strengths (computed, gas phase, 298.15 K, ±2 kJ/mol)

## C=CSC(C=C)CC#N

bond: radicals formed, bond dissociation enthalpy (kJ/mol)
C-S: [CH]=C + C=CC([S])CC#N, 362
C-S: C=C[S] + C=C[CH]CC#N, 225
C-C: C=CS[CH]CC#N + [CH]=C, 398
C-C: C=C[CH]SC=C + [CH2]C#N, 268
C-C: [CH2]C(C=C)SC=C + [C]#N, 499
C-H: [CH]=CSC(C=C)CC#N + [H], 464
C-H: C=[C]SC(C=C)CC#N + [H], 435
C-H: C=CS[C](C=C)CC#N + [H], 343
C-H: C=[C]C(CC#N)SC=C + [H], 458
C-H: [CH]=CC(CC#N)SC=C + [H], 467
C-H: C=CSC([CH]C#N)C=C + [H], 388

## C=CSC(C=C)CC(=O)O

C-S: [CH]=C + C=CC([S])CC(=O)O, 360
C-S: C=C[S] + C=C[CH]CC(=O)O, 223
C-C: C=CS[CH]CC(=O)O + [CH]=C, 397
C-C: C=C[CH]SC=C + [CH2]C(=O)O, 283
C-C: [CH2]C(C=C)SC=C + O=[C]O, 385
C-O: C=CSC(C=C)C[C]=O + [OH], 458
C-H: [CH]=CSC(C=C)CC(=O)O + [H], 466
C-H: C=[C]SC(C=C)CC(=O)O + [H], 433
C-H: C=CS[C](C=C)CC(=O)O + [H], 342
C-H: C=[C]C(CC(=O)O)SC=C + [H], 457
C-H: [CH]=CC(CC(=O)O)SC=C + [H], 464
C-H: C=CSC([CH]C(=O)O)C=C + [H], 392
O-H: C=CSC(C=C)CC([O])=O + [H], 460